Computed conformers (gas phase, atoms numbered as in the SMILES, hydrogens last, ±0.4 kJ/mol)

**C1CN[C@@]23CNCC[C@H]2CNCC[C@@H]3C1**

conformer: shape | relative energy (kJ/mol)
1: C5 on C4 axial; C9 on C4 equatorial; C13 on C14 equatorial; N3 on C4 axial; C14 on C4 equatorial; C10 on C9 equatorial | 0.00
2: C5 on C4 axial; C9 on C4 equatorial; C13 on C14 equatorial; N3 on C4 axial; C14 on C4 equatorial; C10 on C9 equatorial | 9.78
3: differs in other angles | 15.05
4: differs in other angles | 16.56

**C1CN[C@@]23CNN[C@@H]2C[C@@H]3C1**

1: C5 on C4 axial; C8 on C4 equatorial; C9 on C10 equatorial | 0.00
2: C5 on C4 axial; C8 on C4 equatorial; C9 on C10 equatorial | 6.61
3: differs in other angles | 9.00
4: differs in other angles | 18.07

**C1CN[C@@]23CNN[C@H]2C[C@@H]3C1**

1: C5 on C4 axial; C8 on C4 equatorial; C9 on C10 equatorial | 0.00
2: differs in other angles | 10.61
3: C5 on C4 axial; C8 on C4 equatorial; C9 on C10 equatorial | 13.32
4: differs in other angles | 19.06
5: C5 on C4 axial; C8 on C4 equatorial; C9 on C10 equatorial | 32.82

**C1CN[C@@]23CNN[C@H]2C[C@H]3C1**

1: differs in other angles | 0.00
2: differs in other angles | 4.97
3: C5 on C4 equatorial; C8 on C4 axial; C9 on C10 axial | 6.39
4: differs in other angles | 23.14

**C1CN[C@@]23NCC[C@@H]2CCN[C@H]3C1**

1: N5 on C4 equatorial; C8 on C4 axial; N11 on C12 equatorial; N3 on C4 equatorial; N5 on C4 axial; C7 on C8 equatorial; C13 on C12 axial | 0.00
2: differs in other angles | 11.62
3: differs in other angles | 20.15
4: differs in other angles | 20.41

**C1CN[C@@]23NCC[C@H]2CCN[C@@H]3C1**

1: differs in other angles | 0.00
2: differs in other angles | 7.87
3: differs in other angles | 11.09
4: differs in other angles | 21.83